# Enthalpies of isomers (computed, isolated molecules, 298.15 K, machine-learned potential, ±1 kJ/mol)

## C8H13NO

isomer	enthalpy above the lowest of these (kJ/mol)
CN(C)/C=C/C=C\C=C\O	4.5
CN(C)/C=C/C=C/C=C/O	2.1
CN(C)/C=C/C=C\C=C/O	0.8
CN(C)/C=C/C=C/C=C\O	0.0

## C10H9ClFN

isomer	enthalpy above the lowest of these (kJ/mol)
Fc1ccc(/C=C\C=N\CCl)cc1	12.7
Fc1ccc(/C=C/C=N/CCl)cc1	0.0
Fc1ccc(/C=C/C=N\CCl)cc1	10.7
Fc1ccc(/C=C\C=N/CCl)cc1	24.7

## C12H20N2S2

isomer	enthalpy above the lowest of these (kJ/mol)
C#C[C@@H]1[C@@H]2C[C@H](N(C)C)CS[C@@H]2N[C@@H]1SC	12.6
C#C[C@@H]1[C@@H]2C[C@@H](N(C)C)CS[C@H]2N[C@H]1SC	12.7
C#C[C@@H]1[C@H]2C[C@@H](N(C)C)CS[C@@H]2N[C@@H]1SC	3.9
C#C[C@@H]1[C@@H]2C[C@H](N(C)C)CS[C@H]2N[C@H]1SC	0.0